# Bond lengths and angles of C[P@@](CCl)[C@@H]1SCC[C@H]1Oc1ncc[nH]1, computed (gas phase, atoms numbered as in the SMILES, hydrogens last)

{"bond": "C1-P2", "length_angstrom": 1.832}
{"bond": "P2-C3", "length_angstrom": 1.837}
{"bond": "C3-Cl4", "length_angstrom": 1.795}
{"bond": "P2-C5", "length_angstrom": 1.854}
{"bond": "C5-S6", "length_angstrom": 1.826}
{"bond": "S6-C7", "length_angstrom": 1.822}
{"bond": "C7-C8", "length_angstrom": 1.521}
{"bond": "C8-C9", "length_angstrom": 1.513}
{"bond": "C9-O10", "length_angstrom": 1.438}
{"bond": "O10-C11", "length_angstrom": 1.338}
{"bond": "C11:N12", "length_angstrom": 1.304}
{"bond": "N12:C13", "length_angstrom": 1.389}
{"bond": "C13:C14", "length_angstrom": 1.360}
{"bond": "C14:N15", "length_angstrom": 1.386}
{"bond": "C9-C5", "length_angstrom": 1.529}
{"bond": "N15:C11", "length_angstrom": 1.352}

{"angle": "C1-P2-C3", "value_degrees": 100.7}
{"angle": "C1-P2-C5", "value_degrees": 99.7}
{"angle": "C3-P2-C5", "value_degrees": 100.4}
{"angle": "P2-C3-Cl4", "value_degrees": 116.4}
{"angle": "P2-C5-S6", "value_degrees": 111.0}
{"angle": "P2-C5-C9", "value_degrees": 109.8}
{"angle": "S6-C5-C9", "value_degrees": 106.2}
{"angle": "C5-S6-C7", "value_degrees": 94.5}
{"angle": "S6-C7-C8", "value_degrees": 105.6}
{"angle": "C7-C8-C9", "value_degrees": 106.5}
{"angle": "C8-C9-O10", "value_degrees": 106.4}
{"angle": "C8-C9-C5", "value_degrees": 107.3}
{"angle": "O10-C9-C5", "value_degrees": 110.4}
{"angle": "C9-O10-C11", "value_degrees": 114.4}